Computed reaction energies (gas phase, 298.15 K, ±0.03 eV)

| reaction | type | reaction enthalpy (eV) | ΔG (eV) |
| --- | --- | --- | --- |
| CN(C)C1CCC(Cl)CC1 + chlorine (ClCl) ⇌ CN(CCl)C1CCC(Cl)CC1 + hydrogen chloride (Cl) | chlorination of a saturated carbon | -1.505 | -1.493 |
| CS(=O)(=O)c1ccc2ccc(N)nc2c1 + nitric acid (O[N+](=O)[O-]) ⇌ CS(=O)(=O)c1ccc2cc([N+](=O)[O-])c(N)nc2c1 + water (O) | nitration of the aromatic ring with nitric acid | -1.226 | -1.165 |
| CP(C)CNc1c(C(=O)O)ccc(O)c1Cl + chlorine (ClCl) ⇌ CP(C)C(Cl)Nc1c(C(=O)O)ccc(O)c1Cl + hydrogen chloride (Cl) | chlorination of a saturated carbon | -1.441 | -1.411 |
| C#CCNc1cccc(C(F)(F)F)c1 + methane (C) ⇌ propyne (C#CC) + CNc1cccc(C(F)(F)F)c1 | exchange of groups with methane | 0.043 | -0.022 |
| O=C1CCC1CF + methylamine (CN) ⇌ CN=C1CCC1CF + water (O) | imine formation with methylamine | -0.060 | -0.006 |
| CN(C)C1CCCC1F + chlorine (ClCl) ⇌ CN(C)C1CCCC1(F)Cl + hydrogen chloride (Cl) | chlorination of a saturated carbon | -1.385 | -1.346 |
| C#CCC1CCC1Cc1ccccc1 + nitric acid (O[N+](=O)[O-]) ⇌ C#CCC1CCC1Cc1ccc([N+](=O)[O-])cc1 + water (O) | nitration of the aromatic ring with nitric acid | -1.323 | -1.270 |
| CCCC(N)COC(C)=O + water (O) ⇌ acetic acid (CC(=O)O) + CCCC(N)CO | hydrolysis of the C(=O)-O bond | 0.096 | 0.037 |
| CSC(=O)C=CC(O)CO + bromine (BrBr) ⇌ CSC(=O)C(Br)C(Br)C(O)CO | addition of bromine to the C=C bond | -1.038 | -0.513 |
| N#CC1CCCC(N)O1 + chlorine (ClCl) ⇌ N#CC1OC(N)CCC1Cl + hydrogen chloride (Cl) | chlorination of a saturated carbon | -1.254 | -1.228 |
| CC(=O)Nc1c[nH]c2cc(OC(C)=O)ccc12 + chlorine (ClCl) ⇌ CC(=O)Oc1ccc2c(NC(=O)CCl)c[nH]c2c1 + hydrogen chloride (Cl) | chlorination of a saturated carbon | -1.179 | -1.123 |